# Calculated conformers (gas phase, atoms numbered as in the SMILES, hydrogens last, from a machine-learned potential, ±0.4 kJ/mol)

## C#C[C@H](O)[C@@H](O)CCl

| conformer | shape | ΔE (kJ/mol) |
| --- | --- | --- |
| 1 | C2-C3-O4-H11 -169°; C2-C3-C5-O6 177°; C3-C5-O6-H13 -180°; C3-C5-C7-Cl8 -178°; hydrogen bond O4-H···O6 2.18 Å | 0.0 |
| 2 | C2-C3-O4-H11 -67°; C2-C3-C5-O6 68°; C3-C5-O6-H13 171°; C3-C5-C7-Cl8 -177° | 1.4 |
| 3 | C2-C3-O4-H11 42°; C2-C3-C5-O6 66°; C3-C5-O6-H13 41°; C3-C5-C7-Cl8 66°; hydrogen bond O6-H···O4 2.18 Å | 1.7 |
| 4 | C2-C3-O4-H11 61°; C2-C3-C5-O6 178°; C3-C5-O6-H13 -46°; C3-C5-C7-Cl8 -57°; hydrogen bond O6-H···O4 2.19 Å | 2.8 |
| 5 | C2-C3-O4-H11 -69°; C2-C3-C5-O6 65°; C3-C5-O6-H13 -72°; C3-C5-C7-Cl8 171° | 5.0 |

## O=C(O)C[SiH2]Cc1ccc(F)cc1

| conformer | shape | ΔE (kJ/mol) |
| --- | --- | --- |
| 1 | O1-C2-O3-H14 0°; O1-C2-C4-Si5 -77°; C2-C4-Si5-C6 67°; C4-Si5-C6-C7 59°; Si5-C6-C7-C8 83° | 0.0 |
| 2 | O1-C2-O3-H14 0°; O1-C2-C4-Si5 98°; C2-C4-Si5-C6 74°; C4-Si5-C6-C7 62°; Si5-C6-C7-C8 -93° | 3.8 |
| 3 | O1-C2-O3-H14 3°; O1-C2-C4-Si5 -105°; C2-C4-Si5-C6 41°; C4-Si5-C6-C7 -72°; Si5-C6-C7-C8 109° | 5.7 |
| 4 | O1-C2-O3-H14 0°; O1-C2-C4-Si5 -88°; C2-C4-Si5-C6 -56°; C4-Si5-C6-C7 -178°; Si5-C6-C7-C8 88° | 8.8 |
| 5 | O1-C2-O3-H14 1°; O1-C2-C4-Si5 -83°; C2-C4-Si5-C6 -173°; C4-Si5-C6-C7 -53°; Si5-C6-C7-C8 98° | 9.1 |